Computed electron affinities of radicals (isolated molecules, 298.15 K, ±0.5 kcal/mol)

| radical | anion | electron affinity (kcal/mol) |
| --- | --- | --- |
| CSC1CCC(=O)[C](C)C1 | CSC1CCC(=O)[C-](C)C1 | 38.5 |
| CSC1CCC(=O)[C](C(C)C)C1 | CSC1CCC(=O)[C-](C(C)C)C1 | 41.0 |
| CSC1C[CH]C(=O)C(C)C1 | CSC1C[CH-]C(=O)C(C)C1 | 42.1 |
| CSC1C[CH]C(=O)C(C(C)C)C1 | CSC1C[CH-]C(=O)C(C(C)C)C1 | 44.0 |
| CSC1CCC(=O)[C](Cc2ccccc2)C1 | CSC1CCC(=O)[C-](Cc2ccccc2)C1 | 45.1 |
| CSC1C[CH]C(=O)C(Cc2ccccc2)C1 | CSC1C[CH-]C(=O)C(Cc2ccccc2)C1 | 45.6 |